# Reaction thermochemistry, calculated (gas phase, 298.15 K, machine-learned potential, ±3 kJ/mol)

reaction: type | reaction enthalpy (kJ/mol)
C=CCNC=CC(C)=O + hydroxylamine (NO) ⇌ C=CCNC=CC(C)=NO + water (O): oxime formation | -20
C=CCNC=CC(C)=O + hydrogen bromide (Br) ⇌ C=CCNCC(Br)C(C)=O: addition of hydrogen bromide to the C=C bond | -2
C=CCNC=CC(C)=O + bromine (BrBr) ⇌ C=CCNC(Br)C(Br)C(C)=O: addition of bromine to the C=C bond | -67
C=CCNC=CC(C)=O + methane (C) ⇌ C=CCNC=CC=O + ethane (CC): exchange of groups with methane | 38
C=CCNC=CC(C)=O + hydrogen bromide (Br) ⇌ C=CCNC(Br)CC(C)=O: addition of hydrogen bromide to the C=C bond | -31
C=CCNC=CC(C)=O + hydrogen ([H][H]) ⇌ C=CCNCCC(C)=O: hydrogenation of the C=C bond | -58
C=CCNC=CC(C)=O + chlorine (ClCl) ⇌ C=CC(Cl)NC=CC(C)=O + hydrogen chloride (Cl): chlorination of a saturated carbon | -108
C=CCNC=CC(C)=O + hydrogen cyanide (C#N) ⇌ C=CCNC=CC(C)(O)C#N: addition of hydrogen cyanide to the carbonyl group | -1
COC(=O)C(C)CCC1CC1 + water (O) ⇌ CC(CCC1CC1)C(=O)O + methanol (CO): hydrolysis of the C(=O)-O bond | 21
COC(=O)C(C)CCC1CC1 + chlorine (ClCl) ⇌ CC(CCC1CC1)C(=O)OCCl + hydrogen chloride (Cl): chlorination of a saturated carbon | -120
COC(=O)C(C)CCC1CC1 + methane (C) ⇌ ethane (CC) + COC(=O)CCCC1CC1: exchange of groups with methane | 15
COC(=O)C(C)CCC1CC1 + hydrogen ([H][H]) ⇌ CCCCCC(C)C(=O)OC: opening of the three-membered ring with hydrogen | -150
COC(=O)C(C)CCC1CC1 + hydrogen ([H][H]) ⇌ COC(=O)C(C)CCC(C)C: opening of the three-membered ring with hydrogen | -156
COC(=O)C(C)CCC1CC1 + methane (C) ⇌ methylcyclopropane (CC1CC1) + CCC(C)C(=O)OC: exchange of groups with methane | 13
COC(=O)C(C)CCC1CC1 + chlorine (ClCl) ⇌ COC(=O)C(C)CCC1(Cl)CC1 + hydrogen chloride (Cl): chlorination of a saturated carbon | -131
CC(C)(C)c1cc(S)nc(C(N)=O)n1 + chlorine (ClCl) ⇌ CC(C)(CCl)c1cc(S)nc(C(N)=O)n1 + hydrogen chloride (Cl): chlorination of a saturated carbon | -121
CC(C)(C)c1cc(S)nc(C(N)=O)n1 + nitric acid (O[N+](=O)[O-]) ⇌ CC(C)(C)c1nc(C(N)=O)nc(S)c1[N+](=O)[O-] + water (O): nitration of the aromatic ring with nitric acid | -76
CC(C)(C)c1cc(S)nc(C(N)=O)n1 + water (O) ⇌ CC(C)(C)c1cc(S)nc(C(=O)O)n1 + ammonia (N): hydrolysis of the C(=O)-N bond | 15
CC(C)(C)c1cc(S)nc(C(N)=O)n1 + chlorine (ClCl) ⇌ CC(C)(C)c1nc(C(N)=O)nc(S)c1Cl + hydrogen chloride (Cl): chlorination of the aromatic ring | -101
CC(C)(C)c1cc(S)nc(C(N)=O)n1 + methane (C) ⇌ ethane (CC) + CC(C)c1cc(S)nc(C(N)=O)n1: exchange of groups with methane | 19
CSc1cccc(CCS(C)(=O)=O)c1 + nitric acid (O[N+](=O)[O-]) ⇌ CSc1cc(CCS(C)(=O)=O)cc([N+](=O)[O-])c1 + water (O): nitration of the aromatic ring with nitric acid | -124
CSc1cccc(CCS(C)(=O)=O)c1 + chlorine (ClCl) ⇌ CSc1cccc(CCS(=O)(=O)CCl)c1 + hydrogen chloride (Cl): chlorination of a saturated carbon | -97
CSc1cccc(CCS(C)(=O)=O)c1 + chlorine (ClCl) ⇌ CSc1cc(CCS(C)(=O)=O)ccc1Cl + hydrogen chloride (Cl): chlorination of the aromatic ring | -111
CSc1cccc(CCS(C)(=O)=O)c1 + chlorine (ClCl) ⇌ CSc1ccc(Cl)c(CCS(C)(=O)=O)c1 + hydrogen chloride (Cl): chlorination of the aromatic ring | -126
CSc1cccc(CCS(C)(=O)=O)c1 + methane (C) ⇌ CCS(C)(=O)=O + CSc1cccc(C)c1: exchange of groups with methane | 22
CSc1cccc(CCS(C)(=O)=O)c1 + nitric acid (O[N+](=O)[O-]) ⇌ CSc1cccc(CCS(C)(=O)=O)c1[N+](=O)[O-] + water (O): nitration of the aromatic ring with nitric acid | -103
CSc1cccc(CCS(C)(=O)=O)c1 + hydrogen peroxide (OO) ⇌ CS(=O)c1cccc(CCS(C)(=O)=O)c1 + water (O): oxidation of the sulfur atom with hydrogen peroxide | -208
CSc1cccc(CCS(C)(=O)=O)c1 + methane (C) ⇌ CCc1cccc(SC)c1 + dimethyl sulfone (CS(C)(=O)=O): exchange of groups with methane | 21